Bonds broken and formed, calculated (isolated molecules, 298.15 K, bond dissociation enthalpies in kcal/mol, ±0.5 kcal/mol)

C1COCCN1 + CCl → C + ClC1COCCN1
Broken: H-C in C1COCCN1 92.2, C-Cl in CCl 83.6
Formed: H-C in C 104.7, C-Cl in ClC1COCCN1 82.5
ΔH = 175.8 - 187.2 = -11.4 kcal/mol

C=CC1CN(C)CCO1 + [H][H] → C=CC1CNCCO1 + C
Broken: N-C in C=CC1CN(C)CCO1 80.3, H-H in [H][H] 104.1
Formed: N-H in C=CC1CNCCO1 94.7, C-H in C 104.7
ΔH = 184.4 - 199.4 = -15.0 kcal/mol

C=CN1CCOC(N)C1 + CCl → C + C=CN1CCOC(N)C1Cl
Broken: H-C in C=CN1CCOC(N)C1 91.7, C-Cl in CCl 83.6
Formed: H-C in C 104.7, C-Cl in C=CN1CCOC(N)C1Cl 80.3
ΔH = 175.3 - 185.0 = -9.7 kcal/mol